## Calculated proton affinities (gas phase, 298.15 K, machine-learned potential, ±0.5 kcal/mol)

### CSCC(=O)N(C)CS

ion formed	atom	proton affinity (kcal/mol)
CSCC(=[OH+])N(C)CS	O	217.4

### CSCN(C)C(=O)CS

ion formed	atom	proton affinity (kcal/mol)
C[SH+]CN(C)C(=O)CS	S	203.2

### C#CCC(=O)N=C

ion formed	atom	proton affinity (kcal/mol)
C#CCC(=O)[NH+]=C	N	207.4
C#CCC(=[OH+])N=C	O	201.9